## Reaction enthalpies from bond strengths, calculated (gas phase, 298.15 K, bond dissociation enthalpies in kcal/mol, machine-learned potential, ±0.5 kcal/mol)

NCC(CN)C1CC1 + hydrogen peroxide (OO) -> hydroxylamine (NO) + NCC(CO)C1CC1; broken N-C in NCC(CN)C1CC1 85.7, O-O in hydrogen peroxide (OO) 50.1; formed N-O in hydroxylamine (NO) 63.6, C-O in NCC(CO)C1CC1 96.9; ΔH 135.8 - 160.5 = -24.7 kcal/mol

CN=CCC1CC1 + chlorine (ClCl) -> CN=CCCl + chlorocyclopropane (ClC1CC1); broken C-C in CN=CCC1CC1 87.1, Cl-Cl in chlorine (ClCl) 57.8; formed C-Cl in CN=CCCl 72.1, C-Cl in chlorocyclopropane (ClC1CC1) 91.7; ΔH 144.9 - 163.8 = -18.9 kcal/mol